**Computed bond strengths (isolated molecules, 298.15 K, ±2 kJ/mol)**

**NC(=O)C1CCNC(=O)C1**

bond	radicals formed	bond dissociation enthalpy (kJ/mol)
N-H	[NH]C(=O)C1CCNC(=O)C1 + [H]	471.6
N-H	NC(=O)C1CC[N]C(=O)C1 + [H]	448.4
C-H	NC(=O)C1[CH]CNC(=O)C1 + [H]	421.2
C-N	[NH2] + O=[C]C1CCNC(=O)C1	416.5
C-H	NC(=O)C1[CH]C(=O)NCC1 + [H]	392.6
C-H	NC(=O)[C]1CCNC(=O)C1 + [H]	384.8
C-H	NC(=O)C1C[CH]NC(=O)C1 + [H]	380.9
C-C	N[C]=O + O=C1C[CH]CCN1	359.6

**NC(=O)N1CCC(Br)CC1=O**

bond	radicals formed	bond dissociation enthalpy (kJ/mol)
N-H	[NH]C(=O)N1CCC(Br)CC1=O + [H]	476.2
C-N	[NH2] + O=[C]N1CCC(Br)CC1=O	433.6
C-N	N[C]=O + O=C1CC(Br)CC[N]1	419.5
C-H	NC(=O)N1C[CH]C(Br)CC1=O + [H]	404.5
C-H	NC(=O)N1CC[C](Br)CC1=O + [H]	404.2
C-H	NC(=O)N1[CH]CC(Br)CC1=O + [H]	393.8
C-H	NC(=O)N1CCC(Br)[CH]C1=O + [H]	382.2
C-Br	NC(=O)N1CC[CH]CC1=O + [Br]	286.2